# Electron affinities of radicals, computed (isolated molecules, 298.15 K, from a machine-learned potential, ±0.5 kcal/mol)

| radical | anion | electron affinity (kcal/mol) |
| --- | --- | --- |
| [CH2]S(=O)(=O)c1ccc(Br)cn1 | [CH2-]S(=O)(=O)c1ccc(Br)cn1 | 59.5 |
| [NH]Cc1ncccc1Br | [NH-]Cc1ncccc1Br | 26.4 |